# Calculated reaction energies (gas phase, 298.15 K, ±3 kJ/mol)

reaction,ΔH (kJ/mol),Gibbs energy of reaction (kJ/mol)
CCCC(=O)N(C)COc1cccc([N+](=O)[O-])c1 + O -> CCCC(=O)N(C)COc1ccccc1 + O[N+](=O)[O-],127,120
CN(COc1ccccc1)C(=O)CCCCl + Cl -> CCCC(=O)N(C)COc1ccccc1 + ClCl,120,116
CCCC(=O)N(C)COc1cccc(Cl)c1 + Cl -> CCCC(=O)N(C)COc1ccccc1 + ClCl,122,118
CCCC(=O)N(C)COc1ccccc1[N+](=O)[O-] + O -> CCCC(=O)N(C)COc1ccccc1 + O[N+](=O)[O-],111,105
CC(Cl)CC(=O)N(C)CS + Cl -> CCCC(=O)N(C)CS + ClCl,131,129
CCCC(=O)O + CNCS -> CCCC(=O)N(C)CS + O,-21,-14
CC + CCC(=O)N(C)CS -> CCCC(=O)N(C)CS + C,-11,-6
CCCC(=O)N(C)C(S)Cl + Cl -> CCCC(=O)N(C)CS + ClCl,112,109
CCCC + CN(C=O)CS(C)(=O)=O -> CCCC(=O)N(C)CS(C)(=O)=O + C,-30,-23
CCC(Cl)C(=O)N(C)CS(C)(=O)=O + Cl -> CCCC(=O)N(C)CS(C)(=O)=O + ClCl,117,113
CC(Cl)CC(=O)N(C)CS(C)(=O)=O + Cl -> CCCC(=O)N(C)CS(C)(=O)=O + ClCl,125,122
CCCC(=O)O + CNCS(C)(=O)=O -> CCCC(=O)N(C)CS(C)(=O)=O + O,-25,-16
CC + CCC(=O)N(C)Cc1ccccc1 -> CCCC(=O)N(C)Cc1ccccc1 + C,-11,-6
CCCC(=O)N(C)Cc1cccc([N+](=O)[O-])c1 + O -> CCCC(=O)N(C)Cc1ccccc1 + O[N+](=O)[O-],129,122
CCC(Cl)C(=O)N(C)Cc1ccccc1 + Cl -> CCCC(=O)N(C)Cc1ccccc1 + ClCl,120,116
CCCC(=O)O + CNCc1ccccc1 -> CCCC(=O)N(C)Cc1ccccc1 + O,-25,-17
CCCNC + O=C(O)CBr -> CCCN(C)C(=O)CBr + O,-38,-29
CN(CCCCl)C(=O)CBr + Cl -> CCCN(C)C(=O)CBr + ClCl,122,119
CCCN(C)C(=O)C(Cl)Br + Cl -> CCCN(C)C(=O)CBr + ClCl,99,99
CCCN(C)C(=O)CCl + Br -> CCCN(C)C(=O)CBr + Cl,-11,-11
CCC(=O)N(C)CCCCl + Cl -> CCCN(C)C(=O)CC + ClCl,124,121
CCC(=O)N(C)CC(C)Cl + Cl -> CCCN(C)C(=O)CC + ClCl,137,133
CC + CCC(=O)N(C)CC -> CCCN(C)C(=O)CC + C,-12,-7
CCC(=O)O + CCCNC -> CCCN(C)C(=O)CC + O,-23,-16
CCCN(C)C(=O)C(Cl)C#N + Cl -> CCCN(C)C(=O)CC#N + ClCl,87,86
CCCN(C)C(=O)CC(N)=O -> CCCN(C)C(=O)CC#N + O,89,42
CCC + CN(C)C(=O)CC#N -> CCCN(C)C(=O)CC#N + C,-21,-11
CCC(Cl)N(C)C(=O)CC#N + Cl -> CCCN(C)C(=O)CC#N + ClCl,132,129
CCC + CN(C)C(=O)CC(=O)O -> CCCN(C)C(=O)CC(=O)O + C,-21,-10
CC(=O)O + CCCN(C)C(C)=O -> CCCN(C)C(=O)CC(=O)O + C,-11,2
CCCN(C)C(C)=O + O=C=O -> CCCN(C)C(=O)CC(=O)O,27,74
CCCNC + O=C(O)CC(=O)O -> CCCN(C)C(=O)CC(=O)O + O,-42,-34
CCCNC + COC(=O)CC(=O)O -> CCCN(C)C(=O)CC(=O)OC + O,-30,-23
CCCN(C)C(C)=O + COC(C)=O -> CCCN(C)C(=O)CC(=O)OC + C,-2,10
CCC(Cl)N(C)C(=O)CC(=O)OC + Cl -> CCCN(C)C(=O)CC(=O)OC + ClCl,137,132
CCCN(C)C(=O)CC(=O)O + CO -> CCCN(C)C(=O)CC(=O)OC + O,-11,-8
CC + CCCN(C)C(=O)CC(C)C -> CCCN(C)C(=O)CC(C)(C)C + C,-16,-10
CC(C)(C)C + CCCN(C)C(C)=O -> CCCN(C)C(=O)CC(C)(C)C + C,-5,1
CC(C)(C)CC(=O)O + CCCNC -> CCCN(C)C(=O)CC(C)(C)C + O,-23,-14
CCCN(C)C(=O)CC(C)(C)CCl + Cl -> CCCN(C)C(=O)CC(C)(C)C + ClCl,128,125
CC(=O)CC(=O)N(C)C + CCC -> CCCN(C)C(=O)CC(C)=O + C,-21,-9
CCCN(C)C(=O)CC(C)(O)OC -> CCCN(C)C(=O)CC(C)=O + CO,41,-16
CC + CCCN(C)C(=O)CC=O -> CCCN(C)C(=O)CC(C)=O + C,-47,-42
CCCN(C)C(=O)CC(C)O -> CCCN(C)C(=O)CC(C)=O + [H][H],71,33
CCCN(C)C(=O)C(Cl)C(C)C + Cl -> CCCN(C)C(=O)CC(C)C + ClCl,117,115
CC + CCN(C)C(=O)CC(C)C -> CCCN(C)C(=O)CC(C)C + C,-13,-7
CCCN(C)C(=O)CC(C)CCl + Cl -> CCCN(C)C(=O)CC(C)C + ClCl,127,125
CC(C)CC(=O)O + CCCNC -> CCCN(C)C(=O)CC(C)C + O,-25,-16